# Reaction enthalpies from bond strengths (computed, isolated molecules, 298.15 K, bond dissociation enthalpies in kJ/mol, ±2 kJ/mol)

CC#CC(O)=CC(C)=O + [H][H] (hydrogen) -> CC#CC=CC(C)=O + O (water)
Broken: C-O in CC#CC(O)=CC(C)=O 448.2, H-H in [H][H] (hydrogen) 435.4
Formed: C-H in CC#CC=CC(C)=O 415.2, O-H in O (water) 496.4
ΔH = 883.6 - 911.6 = -28.0 kJ/mol